Tautomeric equilibria, calculated (gas phase, 298.15 K, machine-learned potential, ±0.6 kcal/mol):

| tautomer A | tautomer B | ΔH (A to B) (kcal/mol) | ΔG (A to B) (kcal/mol) | B at equilibrium (%) |
| --- | --- | --- | --- | --- |
| Nc1cccc(N=C(O)C=CO)c1 | Nc1cccc(NC(=O)CC=O)c1 | -9.0 | -10.0 | >99 |
| Nc1cccc(NC(O)=CC=O)c1 | Nc1cccc(NC(=O)CC=O)c1 | -4.1 | -5.1 | >99 |
| Nc1cccc(N=C(O)CC=O)c1 | Nc1cccc(NC(=O)CC=O)c1 | -12.9 | -12.5 | >99 |
| Nc1cccc(NC(=O)C=CO)c1 | Nc1cccc(NC(=O)CC=O)c1 | 2.1 | 1.2 | 12 |